**Heats of reaction (calculated, isolated molecules, 298.15 K, ±0.6 kcal/mol)**

reaction	type	ΔH (kcal/mol)
CCNC=O + CCO → CCNC(=O)CO + C	reverse of the exchange of groups with methane	-9.5
CCNC(=O)C=O + [H][H] → CCNC(=O)CO	reverse of the loss of hydrogen from the alcohol	-20.6
CC(Cl)NC(=O)CO + Cl → CCNC(=O)CO + ClCl	reverse of the chlorination of a saturated carbon	31.0
CCN + O=C(O)CO → CCNC(=O)CO + O	reverse of the hydrolysis of the C(=O)-N bond	-7.6
CSCC(=O)NC(C)Cl + Cl → CCNC(=O)CSC + ClCl	reverse of the chlorination of a saturated carbon	32.4
CCNC(C)=O + CSC → CCNC(=O)CSC + C	reverse of the exchange of groups with methane	-4.6
CC + CNC(=O)CSC → CCNC(=O)CSC + C	reverse of the exchange of groups with methane	-4.8
CCNC(=O)CS(C)=O + O → CCNC(=O)CSC + OO	reverse of the oxidation of the sulfur atom with hydrogen peroxide	54.1
CCNC(=O)CN + 2 O → CCNC(=O)C[N+](=O)[O-] + 3 [H][H]	reverse of the reduction of the nitro group with hydrogen	107.4
CCNC(C)=O + C[N+](=O)[O-] → CCNC(=O)C[N+](=O)[O-] + C	reverse of the exchange of groups with methane	-1.5
CC(Cl)NC(=O)C[N+](=O)[O-] + Cl → CCNC(=O)C[N+](=O)[O-] + ClCl	reverse of the chlorination of a saturated carbon	30.7
CCN + O=C(O)C[N+](=O)[O-] → CCNC(=O)C[N+](=O)[O-] + O	reverse of the hydrolysis of the C(=O)-N bond	-10.8
CN(C)CC(=O)NC(F)Cl + Cl → CN(C)CC(=O)NCF + ClCl	reverse of the chlorination of a saturated carbon	29.4
CCN(C)C + O=CNCF → CN(C)CC(=O)NCF + C	reverse of the exchange of groups with methane	-11.7
CN(C)CC(=O)O + NCF → CN(C)CC(=O)NCF + O	reverse of the hydrolysis of the C(=O)-N bond	-3.9
CN(CCl)CC(=O)NCF + Cl → CN(C)CC(=O)NCF + ClCl	reverse of the chlorination of a saturated carbon	32.8